Geometry of C[Si](C)(C)c1nnoc1/C=N/O, C6H11N3O2Si (computed, gas phase, Å, at the energy minimum):

23
C6H11N3O2Si
C -0.8168 -0.1822 -2.6955
Si -0.6255 0.0794 -0.8638
C -0.7994 1.8834 -0.4333
C -1.8488 -0.9592 0.0821
C 1.1178 -0.4884 -0.4455
N 1.9757 -0.9736 -1.4290
N 3.0896 -1.3034 -0.9593
O 3.0658 -1.0533 0.4445
C 1.8506 -0.5604 0.7073
C 1.6001 -0.2293 2.0960
N 0.4664 0.2634 2.4209
O 0.4182 0.5107 3.7854
H -0.6862 -1.2317 -2.9589
H -0.0785 0.3927 -3.2539
H -1.8102 0.1304 -3.0212
H -1.7987 2.2401 -0.6887
H -0.6409 2.0464 0.6319
H -0.0777 2.4877 -0.9838
H -1.7135 -0.8403 1.1564
H -2.8695 -0.6651 -0.1680
H -1.7354 -2.0158 -0.1627
H 2.3790 -0.4057 2.8303
H -0.4622 0.8741 3.9088

Rotational constants (GHz): 0.906, 0.737, 0.466